Geometry, computed (gas phase, Å, at the energy minimum):

CC(=O)[C@@]1(Cl)C[C@H](C=O)[C@H](F)C1, C8H10ClFO2:

22
C8H10ClFO2
C 0.2109 2.5893 1.1839
C -0.6747 0.2288 0.8206
H 1.2087 1.5956 -1.5563
O 1.6504 -1.2629 -0.7696
O -0.5728 2.7579 2.0844
H -0.0611 -2.6806 1.5034
H 0.8816 3.4005 0.8567
H -0.4847 -0.2599 1.7740
F -0.5181 2.5831 -1.3549
H -1.6653 0.6808 0.8667
C 0.2461 1.4471 -1.0757
C 0.6205 -1.6163 -0.2378
C -0.6173 -0.7262 -0.3780
C -0.4991 0.2106 -1.5803
Cl -2.0824 -1.7465 -0.4793
H 1.5429 -3.1677 0.8737
H -1.4970 0.5272 -1.8770
H 1.3730 0.9173 0.6614
C 0.5383 -2.8525 0.6113
H -0.0081 -0.2661 -2.4232
H 0.0446 -3.6412 0.0449
C 0.3635 1.2819 0.4511

Rotational constants (GHz): 1.193, 0.558, 0.547

CC(=O)NC[C@H](Cl)C#N, C5H7ClN2O:

16
C5H7ClN2O
C -0.5518 0.4827 1.1005
H -1.0686 0.5610 3.1510
O -0.9140 1.5665 0.6789
H 0.6321 0.8556 2.8179
N 2.7224 -0.9447 -1.4584
H 0.0019 -0.8020 2.7651
C 0.4671 0.3300 -1.8254
H -1.5846 0.1252 -1.2948
Cl 0.1085 0.5046 -3.5609
N -0.4273 -0.5914 0.2676
C 1.7417 -0.3626 -1.6488
H -0.7682 -1.4206 -1.6018
H 0.0007 -1.4331 0.6067
C -0.6682 -0.4398 -1.1439
H 0.5309 1.3290 -1.4022
C -0.2228 0.2395 2.5488

Rotational constants (GHz): 2.300, 0.794, 0.657

N#CCCC(=O)OCOC(F)(F)F, C6H6F3NO3:

19
C6H6F3NO3
N 0.2641 -1.8522 -4.7155
C -0.0201 -1.9251 -2.1146
C 0.1321 -1.8974 -3.5683
H 1.5162 -0.4383 -1.7299
H 0.7541 -0.3366 2.4253
C 0.3219 -0.6604 0.0038
F -0.3068 2.9736 3.1026
H 1.2657 1.3862 2.2734
F -2.3188 2.4122 2.5752
O 0.7401 0.5109 0.5496
H -1.0676 -2.0924 -1.8710
F -0.8636 2.8154 1.0398
C 0.4692 -0.6235 -1.4901
H 0.5367 -2.7713 -1.7170
H -0.0894 0.2324 -1.8678
O -0.7572 0.9583 2.2728
C 0.5743 0.6174 1.9456
O -0.0983 -1.5833 0.6435
C -1.0526 2.2741 2.2427

Rotational constants (GHz): 1.974, 0.295, 0.282